Computed geometry (isolated molecules, Å, at the energy minimum):

25
C7H13BrN2OS
C 1.3178 1.4566 0.2748
H 1.0649 -2.0076 0.0941
C 1.7971 0.0299 0.0165
H 0.4420 -0.9746 1.3645
N -1.4967 -2.6464 0.5454
H 2.5916 2.4197 -0.9940
H 2.1087 -0.0443 -1.0319
C -0.5329 -0.7081 -0.5275
H -2.7617 0.1717 1.2771
Br -3.1359 -1.5850 -1.4493
H 3.1369 2.3501 0.5323
H 2.6795 -0.1764 0.6256
H -1.8755 0.9224 -0.9737
N 2.3037 2.4905 -0.0246
H -0.2597 -0.7518 -1.5893
C 0.0612 1.7344 -0.5395
H 1.0716 1.5511 1.3364
O -2.5770 -3.5122 0.6061
C -1.6077 -1.7337 -0.3266
H 0.3226 1.6881 -1.6028
H -2.3136 -4.1182 1.3037
S -1.7005 0.9784 1.3994
H -0.2933 2.7440 -0.3360
C -1.0541 0.7213 -0.2888
C 0.7110 -0.9998 0.3081
SMILES: N[C@@H]1CC[C@@H](/C(Br)=N/O)[C@@H](S)C1

25
C7H13BrN2OS
C -0.1877 -1.8731 0.2012
H 0.7009 -2.2090 -0.3392
N -0.3925 1.6790 -2.8450
H -0.8204 -2.7493 0.3593
H -0.6444 -0.9981 2.0913
C 0.2562 -1.3066 1.5399
C 1.1172 -0.0706 1.3222
C -0.0800 0.4229 -0.8247
C -0.9400 -0.8289 -0.6127
H -0.6962 2.6752 -4.3689
H -1.8623 -0.5472 -0.0984
C 0.3720 0.9938 0.5233
Br -2.3258 2.2787 -0.9218
H 1.4250 0.3479 2.2830
O -1.1598 2.6088 -3.5301
H 2.0253 -0.3688 0.7910
H -0.5036 1.3197 1.0865
H 1.3157 -1.9546 3.1658
H 0.8127 0.1535 -1.3951
H 0.4799 -3.1352 2.4255
N 1.0379 -2.3074 2.2589
H -1.2255 -1.2331 -1.5846
H 0.6054 3.2532 -0.2101
S 1.4884 2.4186 0.3520
C -0.7984 1.4305 -1.6691
SMILES: N[C@@H]1CC[C@@H](/C(Br)=N/O)[C@H](S)C1

25
C7H13BrN2OS
Br -2.1158 -2.6095 1.1096
C -0.8671 0.6310 0.9080
C -0.5382 -1.7157 1.6622
N 0.4500 2.4220 -2.1600
C -0.0005 -0.6299 0.7820
H 1.7074 0.3453 -1.1617
C -0.1686 1.3443 -1.3947
H -0.9164 0.9268 1.9562
H 0.6944 2.0426 0.4253
H -0.8523 -1.3205 -1.0749
H 0.7795 -0.2098 -2.5518
H 1.0012 -0.4104 1.1562
S 1.2328 -2.4799 -0.9067
H -0.9335 2.6449 0.1404
H 0.5116 2.1685 -3.1379
O 1.0441 -1.3943 3.1712
N -0.1018 -2.1097 2.7896
C -0.2968 1.7610 0.0612
H 1.2678 -1.8176 4.0036
C 0.6997 0.0989 -1.5074
H -0.1175 3.2584 -2.1108
H 0.4505 -3.3825 -0.3019
H -1.1736 1.0886 -1.7627
C 0.1296 -1.0510 -0.6836
H -1.8866 0.3987 0.5887
SMILES: N[C@@H]1CC[C@@H](/C(Br)=N\O)[C@H](S)C1